## Isomers, computed (gas phase, 298.15 K, ±1.4 kJ/mol)

### C9H17BN4O4

isomer	enthalpy above the lowest of these (kJ/mol)
CO[C@H]1CC[C@H](Cc2nnnn2CB(O)O)CO1	31.6
CO[C@H]1CC[C@@H](Cc2nnnn2CB(O)O)CO1	0.0

### C2HN3O3

isomer	enthalpy above the lowest of these (kJ/mol)
O=[N+]([O-])c1cnon1	346.3
O=[N+]([O-])c1ncon1	244.9
O=C(O)c1nnon1	41.0
O=C(O)c1nnno1	0.0